**Computed conformers (isolated molecules, atoms numbered as in the SMILES, hydrogens last, ±0.1 kcal/mol)**

C#C[C@H]1CCN[C@H](C(N)=O)[C@H]1NO

conformer: shape | relative energy (kcal/mol)
- 1: N6-C7-C8-N9 -145°; C7-C8-N9-H22 -174°; C7-C11-N12-O13 -180°; C11-N12-O13-H26 125°; C2 on C3 axial; C8 on C7 equatorial; N12 on C11 equatorial | 0.00
- 2: N6-C7-C8-N9 35°; C7-C8-N9-H22 -180°; C7-C11-N12-O13 -177°; C11-N12-O13-H26 -122°; C2 on C3 axial; C8 on C7 equatorial; N12 on C11 equatorial; hydrogen bond N12-H···O10 2.04 Å | 0.14
- 3: N6-C7-C8-N9 33°; C7-C8-N9-H22 -10°; C7-C11-N12-O13 63°; C11-N12-O13-H26 -139°; C2 on C3 equatorial; C8 on C7 axial; N12 on C11 axial | 0.89

C#C[C@H]1CCN[C@@H](C(N)=O)[C@@H]1NO

- 1: N6-C7-C8-N9 149°; C7-C8-N9-H22 -180°; C7-C11-N12-O13 -68°; C11-N12-O13-H26 122°; C2 on C3 equatorial; C8 on C7 equatorial; N12 on C11 equatorial | 0.00
- 2: N6-C7-C8-N9 17°; C7-C8-N9-H22 172°; C7-C11-N12-O13 -63°; C11-N12-O13-H26 -124°; C2 on C3 equatorial; C8 on C7 equatorial; N12 on C11 equatorial; hydrogen bond N12-H···O10 2.14 Å | 1.69
- 3: N6-C7-C8-N9 172°; C7-C8-N9-H22 -6°; C7-C11-N12-O13 -71°; C11-N12-O13-H26 128° | 3.85
- 4: N6-C7-C8-N9 171°; C7-C8-N9-H22 -30°; C7-C11-N12-O13 -171°; C11-N12-O13-H26 -125°; C2 on C3 axial; C8 on C7 axial; N12 on C11 axial | 4.15
- 5: N6-C7-C8-N9 -179°; C7-C8-N9-H22 7°; C7-C11-N12-O13 65°; C11-N12-O13-H26 126°; C2 on C3 axial; C8 on C7 axial; N12 on C11 axial | 4.36

C#C[C@H]1CCN[C@@H](C)[C@]1(O)C(=O)c1cc(C)cc2ncoc12

- 1: C7-C9-O10-H34 -132°; C7-C9-C11-O12 124°; C9-C11-C13-C14 166°; C2 on C3 equatorial; C8 on C7 equatorial; O10 on C9 axial; C11 on C9 equatorial; hydrogen bond O10-H···O12 1.89 Å | 0.00
- 2: C7-C9-O10-H34 34°; C7-C9-C11-O12 -57°; C9-C11-C13-C14 39°; C2 on C3 equatorial; C8 on C7 equatorial; O10 on C9 axial; C11 on C9 equatorial; hydrogen bond O10-H···N6 2.13 Å | 0.29
- 3: C7-C9-O10-H34 172°; C7-C9-C11-O12 -63°; C9-C11-C13-C14 -138°; C2 on C3 equatorial; C8 on C7 equatorial; O10 on C9 axial; C11 on C9 equatorial | 0.38
- 4: C7-C9-O10-H34 -121°; C7-C9-C11-O12 113°; C9-C11-C13-C14 10°; C2 on C3 equatorial; C8 on C7 equatorial; O10 on C9 axial; C11 on C9 equatorial; hydrogen bond O10-H···O12 1.86 Å | 0.95

C#C[C@H]1CCN[C@H](S(C)(=O)=O)CC1

- 1: N6-C7-S8-C9 -66° | 0.00
- 2: N6-C7-S8-C9 166° | 0.01
- 3: N6-C7-S8-C9 63° | 0.28
- 4: N6-C7-S8-C9 -71° | 1.03
- 5: N6-C7-S8-C9 -66° | 1.12